# Conformers, calculated (isolated molecules, atoms numbered as in the SMILES, hydrogens last, ±0.1 kcal/mol)

## O=C(O)c1ccc2c(c1)CCC[C@@H]2NC(=O)c1ccccc1

conformer  shape                                                                                               energy above the lowest (kcal/mol)
1          O1-C2-O3-H23 0°; O1-C2-C4-C5 -178°; C12-C13-N14-C15 78°; C13-N14-C15-O16 1°; N14-C15-C17-C18 159°   0.00
2          O1-C2-O3-H23 0°; O1-C2-C4-C5 -180°; C12-C13-N14-C15 76°; C13-N14-C15-O16 -1°; N14-C15-C17-C18 157°  0.01
3          O1-C2-O3-H23 0°; O1-C2-C4-C5 -179°; C12-C13-N14-C15 130°; C13-N14-C15-O16 -2°; N14-C15-C17-C18 20°  0.46
4          O1-C2-O3-H23 0°; O1-C2-C4-C5 180°; C12-C13-N14-C15 88°; C13-N14-C15-O16 3°; N14-C15-C17-C18 23°     0.49
5          O1-C2-O3-H23 0°; O1-C2-C4-C5 0°; C12-C13-N14-C15 89°; C13-N14-C15-O16 3°; N14-C15-C17-C18 -158°     0.54

## O=C(O)c1ccc2c(ccc3ccccc32)n1

conformer  shape                                                               energy above the lowest (kcal/mol)
1          O1-C2-O3-H18 180°; O1-C2-C4-C5 0°; hydrogen bond O3-H···N17 1.98 Å  0.00
2          O1-C2-O3-H18 0°; O1-C2-C4-C5 1°                                     3.76
3          O1-C2-O3-H18 0°; O1-C2-C4-C5 -179°                                  5.18

## O=C(O)c1ccc2cc3cnnnc3cc2n1

conformer  shape                                                                energy above the lowest (kcal/mol)
1          O1-C2-O3-H18 -180°; O1-C2-C4-C5 0°; hydrogen bond O3-H···N17 2.00 Å  0.00
2          O1-C2-O3-H18 0°; O1-C2-C4-C5 0°                                      3.12
3          O1-C2-O3-H18 0°; O1-C2-C4-C5 -179°                                   4.91

## O=C(O)c1ccc2cccnc2c1/C=N/c1cccs1

conformer  shape                                                                                                            energy above the lowest (kcal/mol)
1          O1-C2-O3-H21 170°; O1-C2-C4-C5 25°; C12-C13-C14-N15 151°; C14-N15-C16-C17 23°; hydrogen bond O3-H···N15 1.64 Å   0.00
2          O1-C2-O3-H21 170°; O1-C2-C4-C5 25°; C12-C13-C14-N15 154°; C14-N15-C16-C17 -25°; hydrogen bond O3-H···N15 1.63 Å  0.10
3          O1-C2-O3-H21 6°; O1-C2-C4-C5 53°; C12-C13-C14-N15 -150°; C14-N15-C16-C17 -25°                                    1.63
4          O1-C2-O3-H21 4°; O1-C2-C4-C5 108°; C12-C13-C14-N15 154°; C14-N15-C16-C17 23°                                     2.21

## O=C(O)c1ccc2cccnc2c1/C=N\c1cccs1

conformer  shape                                                                           energy above the lowest (kcal/mol)
1          O1-C2-O3-H21 0°; O1-C2-C4-C5 167°; C12-C13-C14-N15 81°; C14-N15-C16-C17 -175°   0.00
2          O1-C2-O3-H21 0°; O1-C2-C4-C5 -175°; C12-C13-C14-N15 62°; C14-N15-C16-C17 48°    0.83
3          O1-C2-O3-H21 -5°; O1-C2-C4-C5 -29°; C12-C13-C14-N15 121°; C14-N15-C16-C17 -45°  1.03
4          O1-C2-O3-H21 -1°; O1-C2-C4-C5 -162°; C12-C13-C14-N15 -94°; C14-N15-C16-C17 79°  1.45

## O=C(O)c1ccc2cnccc2c1

conformer  shape                                energy above the lowest (kcal/mol)
1          O1-C2-O3-H14 0°; O1-C2-C4-C5 0°      0.00
2          O1-C2-O3-H14 0°; O1-C2-C4-C5 -180°   0.22
3          O1-C2-O3-H14 172°; O1-C2-C4-C5 -22°  6.25
4          O1-C2-O3-H14 173°; O1-C2-C4-C5 158°  6.55